Enthalpies of isomers (computed, isolated molecules, 298.15 K)

C15H27N3O3 (±4 kJ/mol)

isomer: ΔH relative to the lowest isomer listed (kJ/mol)
- CC(=O)N[C@H]1CN(CO[C@H]2CCCC[C@H]2CCO)[C@H]2N[C@H]21: 115.1
- CO[C@H]1C[C@H](NC(=O)N[C@]23CCOC[C@H]2C3)CNC[C@H]1C: 108.7
- CC(=O)N[C@H](CO)[C@H]1[C@H]2CCNC[C@H]2[C@H](C)[C@H]2OCN[C@@H]21: 0.0

C18H23N3O2S (±1.4 kJ/mol)

- C#C[C@]1(C)S[C@H](CO)CCN1/C=N\c1cccc(CC)c1/C=N\O: 35.1
- C#C[C@]1(C)S[C@H](CO)CCN1/C=N\c1cccc(CC)c1/C=N/O: 26.5
- C#C[C@]1(C)S[C@H](CO)CCN1/C=N/c1cccc(CC)c1/C=N\O: 22.6
- C#C[C@]1(C)S[C@@H](CO)CCN1/C=N/c1cccc(CC)c1/C=N/O: 0.0

C8H16N2O (±2 kJ/mol)

- C=C(CN)CO/C=C/N(C)C: 278.3
- CN(C)C/C=C/C(=O)CCN: 170.9
- NN[C@H]1CC[C@@H]2CCO[C@@H]2C1: 166.3
- C[C@H]1CCN(N(C)C)C(=O)C1: 123.6
- C=CCCNC(=O)CN(C)C: 118.7
- CC(C)(C)[C@](N)(O)CCC#N: 46.2
- CC(C)(C)N1C[C@H](N)CC1=O: 4.6
- CC(=O)N[C@H]1CC[C@@H](CN)C1: 0.0

C10H12O3 (±1 kJ/mol)

- O=C(/C=C\c1ccco1)CCCO: 22.2
- O=C(/C=C/c1ccco1)CCCO: 0.0

C9H13BrN4O2 (±1.1 kJ/mol)

- Cc1c(Br)cnnc1/C(=N/O)OC(C)(C)N: 3.9
- Cc1c(Br)cnnc1/C(=N\O)OC(C)(C)N: 0.0

C6H10BrN3Si (±2 kJ/mol)

- C[Si](C)(C)c1cnnc(Br)n1: 9.6
- C[Si](C)(C)c1nncnc1Br: 0.0